# Calculated conformers (gas phase, atoms numbered as in the SMILES, hydrogens last, from a machine-learned potential, ±0.4 kJ/mol)

## CC(=O)Cc1ccnc(C(=O)O)n1

| conformer | shape | relative energy (kJ/mol) |
| --- | --- | --- |
| 1 | C1-C2-C4-C5 -89°; C2-C4-C5-C6 -94°; N8-C9-C10-O11 178°; C9-C10-O12-H21 0°; hydrogen bond O12-H···N8 1.98 Å | 0.0 |
| 2 | C1-C2-C4-C5 -158°; C2-C4-C5-C6 -66°; N8-C9-C10-O11 -179°; C9-C10-O12-H21 0°; hydrogen bond O12-H···N8 1.97 Å | 1.5 |
| 3 | C1-C2-C4-C5 -160°; C2-C4-C5-C6 -63°; N8-C9-C10-O11 0°; C9-C10-O12-H21 0°; hydrogen bond O12-H···N13 1.97 Å | 5.5 |
| 4 | C1-C2-C4-C5 -161°; C2-C4-C5-C6 -68°; N8-C9-C10-O11 -1°; C9-C10-O12-H21 0°; hydrogen bond O12-H···N13 1.97 Å | 5.6 |
| 5 | C1-C2-C4-C5 -86°; C2-C4-C5-C6 -71°; N8-C9-C10-O11 1°; C9-C10-O12-H21 0°; hydrogen bond O12-H···N13 1.98 Å | 5.9 |

## CC(=O)Cc1ccnc(C(C)=O)n1

| conformer | shape | relative energy (kJ/mol) |
| --- | --- | --- |
| 1 | C1-C2-C4-C5 85°; C2-C4-C5-C6 92°; N8-C9-C10-C11 8° | 0.0 |
| 2 | C1-C2-C4-C5 155°; C2-C4-C5-C6 68°; N8-C9-C10-C11 -2° | 2.9 |
| 3 | C1-C2-C4-C5 81°; C2-C4-C5-C6 85°; N8-C9-C10-C11 179° | 4.5 |
| 4 | C1-C2-C4-C5 -82°; C2-C4-C5-C6 -81°; N8-C9-C10-C11 178° | 4.6 |